**Electron affinities of radicals (computed, gas phase, 298.15 K, from a machine-learned potential, ±1.9 kJ/mol)**

radical: anion, electron affinity (kJ/mol)
[C]#CCC=NCN: [C-]#CCC=NCN, 306.5
C#CCC=NC[NH]: C#CCC=NC[NH-], 107.9
[C]#CCC=NCN(C)C: [C-]#CCC=NCN(C)C, 304.0
[C]#CCN=C: [C-]#CCN=C, 291.4
[C]#CCN=CCC#N: [C-]#CCN=CCC#N, 338.0
C#CCN=C[CH]C#N: C#CCN=C[CH-]C#N, 246.0
[C]#CCN=CCCl: [C-]#CCN=CCCl, 320.2
[C]#CCN=CCN: [C-]#CCN=CCN, 306.1
C#CCN=CC[NH]: C#CCN=CC[NH-], 116.4
[C]#CCN=CCOC: [C-]#CCN=CCOC, 321.2
C=C(C)C=N[CH]C(C)=O: C=C(C)C=N[CH-]C(C)=O, 192.2
[CH2]C(=O)CN=CC(=C)C: C=C(C)C=NCC([CH2-])=O, 195.9
[CH2]S(=O)C=NCC(=C)C: C=C(C)CN=CS([CH2-])=O, 211.1
C=CC=N[CH]C#N: C=CC=N[CH-]C#N, 196.5
C=CC=N[CH]C(C)=O: C=CC=N[CH-]C(C)=O, 192.7
[CH2]C(=O)CN=CC=C: C=CC=NCC([CH2-])=O, 196.3